A distorted molecule: calculated positions (Å) and forces (eV/Å, ±0.009); atoms in the order of the SMILES, hydrogens last

OCCC#CCc1ccco1

Energy above the relaxed shape: 3.967 eV

| atom | x (Å) | y (Å) | z (Å) | Fx (eV/Å) | Fy (eV/Å) | Fz (eV/Å) |
| --- | --- | --- | --- | --- | --- | --- |
| O1 | 0.976 | -1.794 | 1.893 | -0.751 | 2.194 | -2.822 |
| C2 | 0.207 | -1.184 | 2.940 | -0.015 | -3.740 | 1.068 |
| C3 | -1.246 | -0.720 | 2.527 | 4.686 | -4.454 | -3.551 |
| C4 | -1.103 | 0.312 | 1.634 | -0.053 | 2.768 | -6.017 |
| C5 | -0.980 | 0.876 | 0.528 | 0.196 | -0.330 | 3.344 |
| C6 | -0.589 | 1.794 | -0.547 | -3.993 | 1.324 | 0.660 |
| C7 | 0.177 | 1.049 | -1.499 | -9.977 | 4.420 | -8.092 |
| C8 | -0.170 | 0.798 | -2.902 | -2.282 | 2.216 | 1.731 |
| C9 | 0.824 | -0.016 | -3.420 | -0.524 | 0.074 | -3.166 |
| C10 | 1.600 | -0.157 | -2.355 | 3.802 | -3.806 | -0.179 |
| O11 | 1.109 | 0.378 | -1.245 | 9.421 | -4.831 | 3.610 |
| H12 | 0.902 | -1.197 | 1.004 | 0.127 | -1.847 | 3.313 |
| H13 | 0.048 | -2.097 | 3.743 | 0.334 | 2.126 | -1.906 |
| H14 | 0.867 | -0.490 | 3.472 | -0.733 | 0.595 | -0.255 |
| H15 | -1.495 | -0.380 | 3.348 | -3.363 | 3.127 | 8.090 |
| H16 | -1.833 | -1.584 | 2.273 | -0.218 | -0.137 | -0.526 |
| H17 | -0.123 | 2.706 | -0.161 | 0.130 | -0.245 | 0.048 |
| H18 | -1.645 | 2.162 | -1.029 | 2.729 | -0.788 | 0.705 |
| H19 | -1.086 | 1.098 | -3.425 | 0.590 | 0.221 | 0.462 |
| H20 | 0.944 | -0.368 | -4.549 | -0.128 | 0.685 | 3.067 |
| H21 | 2.427 | -0.849 | -2.254 | 0.022 | 0.427 | 0.415 |